# Conformers (computed, isolated molecules, atoms numbered as in the SMILES, hydrogens last, ±0.4 kJ/mol)

## N#Cn1c(Nc2[nH]nnc2[N+](=O)[O-])nnc1N[C@@H](N)O

conformer: shape, energy above the lowest (kJ/mol)
1: N3-C4-N5-C6 178°; C4-N5-C6-N7 0°; N9-C10-N11-O12 180°; N15-C16-N17-C18 13°; C16-N17-C18-N19 176°; hydrogen bond N5-H···O12 2.08 Å; hydrogen bond N7-H···N14 2.13 Å; hydrogen bond O20-H···N15 2.13 Å, 0.0
2: N3-C4-N5-C6 -180°; C4-N5-C6-N7 0°; N9-C10-N11-O12 0°; N15-C16-N17-C18 -14°; C16-N17-C18-N19 75°; hydrogen bond N5-H···O13 2.08 Å; hydrogen bond N7-H···N14 2.13 Å, 7.4
3: N3-C4-N5-C6 178°; C4-N5-C6-N7 1°; N9-C10-N11-O12 180°; N15-C16-N17-C18 97°; C16-N17-C18-N19 59°; hydrogen bond N5-H···O12 2.08 Å; hydrogen bond N7-H···N14 2.12 Å, 9.1
4: N3-C4-N5-C6 178°; C4-N5-C6-N7 1°; N9-C10-N11-O12 0°; N15-C16-N17-C18 122°; C16-N17-C18-N19 -172°; hydrogen bond N5-H···O13 2.08 Å; hydrogen bond N7-H···N14 2.12 Å, 9.3
5: N3-C4-N5-C6 -179°; C4-N5-C6-N7 -1°; N9-C10-N11-O12 0°; N15-C16-N17-C18 -18°; C16-N17-C18-N19 71°; hydrogen bond N5-H···O13 2.08 Å; hydrogen bond N7-H···N14 2.13 Å; hydrogen bond N19-H···N15 2.30 Å, 10.9

## N#Cn1cc(Br)c(C(=O)Oc2nnon2)n1

1: C5-C7-C8-O9 1°; C7-C8-O10-C11 -177°; C8-O10-C11-N12 78°, 0.0
2: C5-C7-C8-O9 -177°; C7-C8-O10-C11 -176°; C8-O10-C11-N12 74°, 5.9
3: C5-C7-C8-O9 -24°; C7-C8-O10-C11 -39°; C8-O10-C11-N12 142°, 15.0

## N#Cn1cc(N(C(F)F)S(=O)(=O)[C@@H]2S[C@@H]2CC(N)=O)nn1

1: C4-C5-N6-C7 74°; C5-N6-C7-F8 53°; C5-N6-S10-O11 165°; N6-S10-C13-S14 -67°; S14-C15-C16-C17 -159°, 0.0
2: C4-C5-N6-C7 -65°; C5-N6-C7-F8 65°; C5-N6-S10-O11 -29°; N6-S10-C13-S14 -172°; S14-C15-C16-C17 -155°, 1.6
3: C4-C5-N6-C7 -147°; C5-N6-C7-F8 130°; C5-N6-S10-O11 -40°; N6-S10-C13-S14 -64°; S14-C15-C16-C17 -160°, 10.7
4: C4-C5-N6-C7 -148°; C5-N6-C7-F8 132°; C5-N6-S10-O11 -42°; N6-S10-C13-S14 -75°; S14-C15-C16-C17 86°, 14.8

## N#Cn1ccc(CN2CCCCc3nscc32)n1

1: C5-C6-C7-N8 -40°; C6-C7-N8-C9 166°, 0.0
2: C5-C6-C7-N8 52°; C6-C7-N8-C9 67°, 1.2
3: C5-C6-C7-N8 62°; C6-C7-N8-C9 -65°, 7.3
4: C5-C6-C7-N8 -37°; C6-C7-N8-C9 153°, 8.7
5: C5-C6-C7-N8 56°; C6-C7-N8-C9 60°, 10.0

## N#Cn1ccc(NS(=O)(=O)c2ccccn2)c1

1: C5-C6-N7-S8 129°; C6-N7-S8-O9 55°; N7-S8-C11-C12 135°, 0.0
2: C5-C6-N7-S8 -128°; C6-N7-S8-O9 -56°; N7-S8-C11-C12 -132°, 0.0
3: C5-C6-N7-S8 -68°; C6-N7-S8-O9 -174°; N7-S8-C11-C12 133°, 0.1

## N#Cn1ccc(Sc2ccc([C@@H](Br)C(=O)C3CC3)nc2)c1

1: C5-C6-S7-C8 72°; C6-S7-C8-C9 19°; C10-C11-C12-Br13 116°; C11-C12-C14-O15 106°; C12-C14-C16-C17 -145°, 0.0
2: C5-C6-S7-C8 -69°; C6-S7-C8-C9 -23°; C10-C11-C12-Br13 112°; C11-C12-C14-O15 107°; C12-C14-C16-C17 -145°, 0.1
3: C5-C6-S7-C8 -69°; C6-S7-C8-C9 158°; C10-C11-C12-Br13 113°; C11-C12-C14-O15 106°; C12-C14-C16-C17 -143°, 0.6
4: C5-C6-S7-C8 71°; C6-S7-C8-C9 -163°; C10-C11-C12-Br13 125°; C11-C12-C14-O15 111°; C12-C14-C16-C17 145°, 0.7
5: C5-C6-S7-C8 164°; C6-S7-C8-C9 113°; C10-C11-C12-Br13 127°; C11-C12-C14-O15 111°; C12-C14-C16-C17 147°, 6.6